Bonds broken and formed (calculated, isolated molecules, 298.15 K, bond dissociation enthalpies in kJ/mol, machine-learned potential, ±1.8 kJ/mol):

Oc1ncco1 + hydrogen fluoride (F) -> Oc1nc(F)co1 + hydrogen ([H][H]); broken C-H in Oc1ncco1 499.3, F-H in hydrogen fluoride (F) 570.3; formed C-F in Oc1nc(F)co1 542.3, H-H in hydrogen ([H][H]) 435.4; ΔH 1069.6 - 977.7 = 91.9 kJ/mol

O=Cn1nncc1Cl + methane (C) -> CC(=O)n1nncc1Cl + hydrogen ([H][H]); broken C-H in O=Cn1nncc1Cl 409.8, C-H in methane (C) 438.0; formed C-C in CC(=O)n1nncc1Cl 392.0, H-H in hydrogen ([H][H]) 435.4; ΔH 847.8 - 827.4 = 20.4 kJ/mol

FC(F)CC=S + hydrogen sulfide (S) -> S=CS + CC(F)F; broken C-C in FC(F)CC=S 355.5, S-H in hydrogen sulfide (S) 380.5; formed C-S in S=CS 316.0, C-H in CC(F)F 439.0; ΔH 736.0 - 755.0 = -19.0 kJ/mol